Calculated positions (Å), molecules relaxed and distorted. Atoms in the order of the SMILES, hydrogens last

# CP(C)CC[C@H](Br)c1ccco1

Relaxed:
Positions:
C1 2.965 0.735 0.689
P2 1.242 1.353 0.568
C3 1.123 2.212 2.188
C4 0.363 -0.213 1.001
C5 -1.159 -0.066 1.066
C6 -1.749 0.311 -0.285
Br7 -3.695 0.563 -0.072
C8 -1.482 -0.676 -1.345
C9 -0.979 -0.556 -2.601
C10 -0.914 -1.882 -3.135
C11 -1.379 -2.700 -2.160
O12 -1.726 -1.984 -1.057
H13 3.173 0.068 -0.145
H14 3.137 0.199 1.624
H15 3.657 1.574 0.630
H16 1.741 3.109 2.168
H17 1.450 1.572 3.009
H18 0.095 2.526 2.369
H19 0.629 -0.956 0.244
H20 0.736 -0.581 1.960
H21 -1.608 -1.004 1.391
H22 -1.441 0.694 1.794
H23 -1.390 1.280 -0.621
H24 -0.692 0.364 -3.078
H25 -0.570 -2.183 -4.108
H26 -1.526 -3.762 -2.093

1.356 eV higher:
Positions:
C1 2.940 0.750 0.743
P2 1.263 1.378 0.547
C3 1.167 2.186 2.214
C4 0.370 -0.252 0.938
C5 -1.189 -0.010 1.059
C6 -1.763 0.304 -0.282
Br7 -3.726 0.573 -0.072
C8 -1.450 -0.657 -1.359
C9 -0.935 -0.540 -2.544
C10 -0.892 -1.858 -3.185
C11 -1.418 -2.675 -2.134
O12 -1.666 -1.993 -1.015
H13 3.137 0.078 -0.132
H14 3.125 0.141 1.597
H15 3.681 1.554 0.603
H16 1.644 3.080 2.069
H17 1.488 1.578 3.119
H18 0.113 2.617 2.327
H19 0.635 -0.957 0.238
H20 0.723 -0.595 1.972
H21 -1.593 -1.015 1.384
H22 -1.473 0.689 1.743
H23 -1.347 1.287 -0.632
H24 -0.776 0.344 -3.076
H25 -0.592 -2.222 -4.204
H26 -1.462 -3.808 -2.126

# O=C(O)[C@H](S)CBr

Relaxed:
Positions:
O1 -0.281 1.702 -0.679
C2 -0.213 1.052 0.329
O3 -0.509 1.526 1.547
C4 0.255 -0.385 0.375
S5 2.072 -0.393 0.282
C6 -0.336 -1.193 -0.757
Br7 -2.265 -1.342 -0.542
H8 -0.756 2.452 1.432
H9 0.010 -0.822 1.341
H10 2.135 0.311 -0.856
H11 0.058 -2.203 -0.760
H12 -0.169 -0.707 -1.712

0.203 eV higher:
Positions:
O1 -0.275 1.698 -0.668
C2 -0.206 1.076 0.301
O3 -0.498 1.507 1.525
C4 0.250 -0.361 0.366
S5 2.070 -0.380 0.312
C6 -0.312 -1.190 -0.739
Br7 -2.254 -1.340 -0.544
H8 -0.799 2.465 1.411
H9 0.020 -0.823 1.334
H10 2.131 0.315 -0.869
H11 0.049 -2.215 -0.745
H12 -0.165 -0.698 -1.707

# O=C[C@H]1C[C@H]1/C=C/c1ccc(C(F)(F)F)cc1

1.390 eV higher:
Positions:
O1 0.908 -3.576 1.386
C2 -0.190 -3.769 1.860
C3 -0.827 -2.903 2.872
C4 0.037 -1.978 3.684
C5 -0.848 -1.378 2.643
C6 -0.276 -0.793 1.422
C7 -0.850 0.225 0.770
C8 -0.329 0.868 -0.441
C9 0.734 0.336 -1.183
C10 1.200 0.983 -2.314
C11 0.607 2.173 -2.731
C12 1.152 2.888 -3.930
F13 2.220 3.639 -3.615
F14 1.551 2.037 -4.881
F15 0.252 3.709 -4.481
C16 -0.453 2.711 -2.015
C17 -0.750 1.973 -0.992
H18 -0.790 -4.636 1.534
H19 -1.716 -3.309 3.331
H20 -0.223 -1.840 4.722
H21 1.090 -2.022 3.454
H22 -1.757 -0.909 2.996
H23 0.654 -1.222 1.074
H24 -1.773 0.642 1.160
H25 1.191 -0.595 -0.884
H26 2.016 0.560 -2.883
H27 -0.918 3.629 -2.343
H28 -1.744 2.474 -0.324

Relaxed:
Positions:
O1 0.908 -3.576 1.386
C2 -0.190 -3.769 1.860
C3 -0.827 -2.903 2.872
C4 0.037 -1.978 3.684
C5 -0.848 -1.378 2.643
C6 -0.276 -0.793 1.422
C7 -0.850 0.225 0.770
C8 -0.329 0.868 -0.441
C9 0.734 0.336 -1.183
C10 1.200 0.983 -2.314
C11 0.607 2.173 -2.731
C12 1.152 2.888 -3.930
F13 2.220 3.639 -3.615
F14 1.551 2.037 -4.881
F15 0.252 3.709 -4.481
C16 -0.453 2.711 -2.015
C17 -0.915 2.056 -0.881
H18 -0.790 -4.636 1.534
H19 -1.716 -3.309 3.331
H20 -0.223 -1.840 4.722
H21 1.090 -2.022 3.454
H22 -1.757 -0.909 2.996
H23 0.654 -1.222 1.074
H24 -1.773 0.642 1.160
H25 1.191 -0.595 -0.884
H26 2.016 0.560 -2.883
H27 -0.918 3.629 -2.343
H28 -1.744 2.474 -0.324

# C=CC/C=C\c1ccccc1

Relaxed:
Positions:
C1 0.526 3.020 1.090
C2 -0.600 2.825 0.406
C3 -0.747 1.922 -0.790
C4 0.543 1.401 -1.343
C5 1.039 0.164 -1.207
C6 0.459 -0.951 -0.443
C7 -0.168 -0.771 0.794
C8 -0.699 -1.855 1.483
C9 -0.610 -3.138 0.953
C10 0.028 -3.332 -0.267
C11 0.564 -2.251 -0.953
H12 0.549 3.681 1.944
H13 1.447 2.523 0.814
H14 -1.502 3.339 0.717
H15 -1.257 2.486 -1.576
H16 -1.412 1.096 -0.531
H17 1.116 2.103 -1.938
H18 1.955 -0.068 -1.740
H19 -0.210 0.216 1.232
H20 -1.174 -1.698 2.442
H21 -1.022 -3.979 1.491
H22 0.113 -4.327 -0.683
H23 1.065 -2.405 -1.900

10.670 eV higher:
Positions:
C1 0.638 3.093 1.189
C2 -0.772 2.883 0.280
C3 -0.649 1.831 -0.863
C4 0.537 1.434 -1.272
C5 0.987 0.104 -1.266
C6 0.614 -1.034 -0.690
C7 -0.052 -0.782 0.682
C8 -0.850 -2.010 1.484
C9 -0.663 -3.287 0.821
C10 0.082 -3.285 -0.181
C11 0.556 -2.434 -0.950
H12 0.509 3.876 1.919
H13 1.457 2.427 0.617
H14 -1.420 3.474 0.861
H15 -1.298 2.471 -1.686
H16 -1.500 1.105 -0.393
H17 1.177 1.981 -1.880
H18 1.967 -0.091 -1.525
H19 -0.320 0.244 1.396
H20 -1.328 -1.645 2.656
H21 -0.860 -4.158 1.521
H22 0.256 -4.188 -0.788
H23 1.044 -2.590 -1.904

# C=C/C=C(/C#N)C(=O)C(C)C

10.858 eV higher:
Positions:
C1 0.966 0.355 -4.065
C2 0.817 -0.175 -2.797
C3 -0.324 -0.100 -2.125
C4 -0.811 -0.099 -0.731
C5 -2.105 0.164 -0.469
N6 -3.383 0.373 0.069
C7 0.195 -0.481 0.443
O8 1.211 -1.003 0.065
C9 -0.135 -0.225 1.760
C10 -0.398 1.195 1.968
C11 0.554 -0.773 2.533
H12 0.052 0.276 -4.693
H13 1.843 -0.075 -4.455
H14 1.781 -0.396 -2.123
H15 -1.267 0.289 -2.732
H16 -1.433 -0.730 1.667
H17 0.911 1.595 1.902
H18 -0.836 1.761 1.383
H19 -0.733 1.434 3.168
H20 0.455 -2.034 2.507
H21 1.744 -0.585 2.462
H22 0.232 -0.814 3.680

Relaxed:
Positions:
C1 0.931 0.079 -4.035
C2 0.817 -0.100 -2.710
C3 -0.472 0.042 -2.071
C4 -0.771 -0.106 -0.756
C5 -2.133 0.115 -0.364
N6 -3.230 0.290 -0.034
C7 0.213 -0.468 0.321
O8 1.318 -0.879 0.036
C9 -0.224 -0.257 1.755
C10 -0.259 1.249 2.040
C11 0.702 -0.980 2.719
H12 0.071 0.324 -4.645
H13 1.883 -0.020 -4.534
H14 1.669 -0.358 -2.103
H15 -1.292 0.311 -2.728
H16 -1.240 -0.645 1.854
H17 0.741 1.671 1.945
H18 -0.928 1.782 1.364
H19 -0.607 1.422 3.057
H20 0.736 -2.048 2.512
H21 1.716 -0.593 2.637
H22 0.355 -0.834 3.741

# N#CC/C=C\C=C\Oc1ccccc1

0.154 eV higher:
Positions:
N1 -3.781 -1.614 4.675
C2 -2.656 -1.559 4.415
C3 -1.227 -1.470 4.094
C4 -0.817 -0.055 3.793
C5 -0.305 0.374 2.631
C6 -0.065 -0.415 1.440
C7 0.458 0.139 0.341
O8 0.759 -0.617 -0.749
C9 0.813 0.020 -1.967
C10 0.033 1.129 -2.268
C11 0.128 1.698 -3.535
C12 0.979 1.160 -4.490
C13 1.741 0.037 -4.177
C14 1.663 -0.536 -2.916
H15 -1.023 -2.138 3.261
H16 -0.674 -1.850 4.955
H17 -0.958 0.655 4.596
H18 -0.042 1.424 2.563
H19 -0.285 -1.385 1.416
H20 0.716 1.190 0.273
H21 -0.657 1.527 -1.538
H22 -0.478 2.561 -3.773
H23 1.044 1.605 -5.473
H24 2.403 -0.393 -4.917
H25 2.248 -1.404 -2.652

Relaxed:
Positions:
N1 -3.781 -1.614 4.675
C2 -2.656 -1.559 4.415
C3 -1.227 -1.470 4.094
C4 -0.817 -0.055 3.793
C5 -0.305 0.374 2.631
C6 -0.065 -0.415 1.440
C7 0.458 0.139 0.341
O8 0.759 -0.617 -0.749
C9 0.813 0.020 -1.967
C10 0.033 1.129 -2.268
C11 0.128 1.698 -3.535
C12 0.979 1.160 -4.490
C13 1.741 0.037 -4.177
C14 1.663 -0.536 -2.916
H15 -1.023 -2.138 3.261
H16 -0.674 -1.850 4.955
H17 -0.958 0.655 4.596
H18 -0.042 1.424 2.563
H19 -0.304 -1.469 1.415
H20 0.716 1.190 0.273
H21 -0.657 1.527 -1.538
H22 -0.478 2.561 -3.773
H23 1.044 1.605 -5.473
H24 2.403 -0.393 -4.917
H25 2.248 -1.404 -2.652